Bond dissociation enthalpies (calculated, isolated molecules, 298.15 K, ±0.5 kcal/mol)

**CC(C)CC(N)CC#N**

| bond | radicals formed | bond dissociation enthalpy (kcal/mol) |
| --- | --- | --- |
| C-C | CC(C)C[CH]N + [CH2]C#N | 77.3 |
| C-C | [CH2]C(C)C + N#CC[CH]N | 83.0 |
| C-N | CC(C)C[CH]CC#N + [NH2] (amino radical) | 87.2 |
| C-C | [CH3] (methyl radical) + C[CH]CC(N)CC#N | 87.8 |
| C-C | C[CH]C (isopropyl radical) + [CH2]C(N)CC#N | 88.0 |
| C-H | CC(C)C[C](N)CC#N + [H] (hydrogen atom) | 91.7 |
| C-H | CC(C)CC(N)[CH]C#N + [H] (hydrogen atom) | 93.7 |
| C-H | C[C](C)CC(N)CC#N + [H] (hydrogen atom) | 96.7 |
| C-H | CC(C)[CH]C(N)CC#N + [H] (hydrogen atom) | 100.0 |
| N-H | CC(C)CC([NH])CC#N + [H] (hydrogen atom) | 101.5 |
| C-H | [CH2]C(C)CC(N)CC#N + [H] (hydrogen atom) | 101.8 |
| C-C | [CH2]C(N)CC(C)C + [C]#N | 122.5 |

**CC(C)CC(N)CC(C)(C)C**

| bond | radicals formed | bond dissociation enthalpy (kcal/mol) |
| --- | --- | --- |
| C-C | [CH2]C(C)C + CC(C)(C)C[CH]N | 80.0 |
| C-C | CC(C)C[CH]N + [CH2]C(C)(C)C | 80.1 |
| C-N | CC(C)C[CH]CC(C)(C)C + [NH2] (amino radical) | 83.3 |
| C-C | [CH2]C(N)CC(C)C + C[C](C)C (tert-butyl radical) | 84.4 |
| C-C | C[C](C)CC(N)CC(C)C + [CH3] (methyl radical) | 84.5 |
| C-C | C[CH]C (isopropyl radical) + [CH2]C(N)CC(C)(C)C | 87.1 |
| C-C | [CH3] (methyl radical) + C[CH]CC(N)CC(C)(C)C | 87.5 |
| C-H | CC(C)C[C](N)CC(C)(C)C + [H] (hydrogen atom) | 88.6 |
| C-H | C[C](C)CC(N)CC(C)(C)C + [H] (hydrogen atom) | 96.1 |
| C-H | CC(C)CC(N)[CH]C(C)(C)C + [H] (hydrogen atom) | 98.6 |
| C-H | CC(C)[CH]C(N)CC(C)(C)C + [H] (hydrogen atom) | 98.8 |
| N-H | CC(C)CC([NH])CC(C)(C)C + [H] (hydrogen atom) | 98.9 |
| C-H | [CH2]C(C)CC(N)CC(C)(C)C + [H] (hydrogen atom) | 101.8 |
| C-H | [CH2]C(C)(C)CC(N)CC(C)C + [H] (hydrogen atom) | 101.9 |

**CC(C)CC(N)CC(C)C**

| bond | radicals formed | bond dissociation enthalpy (kcal/mol) |
| --- | --- | --- |
| C-C | [CH2]C(C)C + CC(C)C[CH]N | 81.8 |
| C-N | CC(C)C[CH]CC(C)C + [NH2] (amino radical) | 85.1 |
| C-C | [CH3] (methyl radical) + C[CH]CC(N)CC(C)C | 87.3 |
| C-C | C[CH]C (isopropyl radical) + [CH2]C(N)CC(C)C | 87.5 |
| C-H | CC(C)C[C](N)CC(C)C + [H] (hydrogen atom) | 90.4 |
| C-H | C[C](C)CC(N)CC(C)C + [H] (hydrogen atom) | 96.1 |
| C-H | CC(C)[CH]C(N)CC(C)C + [H] (hydrogen atom) | 99.5 |
| N-H | CC(C)CC([NH])CC(C)C + [H] (hydrogen atom) | 100.4 |
| C-H | [CH2]C(C)CC(N)CC(C)C + [H] (hydrogen atom) | 101.9 |

**CC(C)CC(N)CC(N)=O**

| bond | radicals formed | bond dissociation enthalpy (kcal/mol) |
| --- | --- | --- |
| C-C | CC(C)C[CH]N + [CH2]C(N)=O | 81.8 |
| C-C | [CH2]C(C)C + N[CH]CC(N)=O | 82.9 |
| C-C | [CH3] (methyl radical) + C[CH]CC(N)CC(N)=O | 87.6 |
| C-N | CC(C)C[CH]CC(N)=O + [NH2] (amino radical) | 88.2 |
| C-C | C[CH]C (isopropyl radical) + [CH2]C(N)CC(N)=O | 88.3 |
| C-C | [CH2]C(N)CC(C)C + N[C]=O | 90.2 |
| C-H | CC(C)C[C](N)CC(N)=O + [H] (hydrogen atom) | 91.0 |
| C-H | CC(C)CC(N)[CH]C(N)=O + [H] (hydrogen atom) | 96.4 |
| C-H | C[C](C)CC(N)CC(N)=O + [H] (hydrogen atom) | 96.5 |
| C-H | CC(C)[CH]C(N)CC(N)=O + [H] (hydrogen atom) | 99.6 |
| C-N | CC(C)CC(N)C[C]=O + [NH2] (amino radical) | 100.3 |
| N-H | CC(C)CC([NH])CC(N)=O + [H] (hydrogen atom) | 101.4 |
| C-H | [CH2]C(C)CC(N)CC(N)=O + [H] (hydrogen atom) | 102.4 |
| N-H | CC(C)CC(N)CC([NH])=O + [H] (hydrogen atom) | 113.6 |

**CC(C)CC(N)CCN**

| bond | radicals formed | bond dissociation enthalpy (kcal/mol) |
| --- | --- | --- |
| C-C | [CH2]C(C)C + N[CH]CCN | 82.1 |
| C-C | [CH2]C(N)CC(C)C + [CH2]N | 82.2 |
| C-C | CC(C)C[CH]N + [CH2]CN | 82.2 |
| C-N | [CH2]CC(N)CC(C)C + [NH2] (amino radical) | 85.3 |
| C-N | CC(C)C[CH]CCN + [NH2] (amino radical) | 85.6 |
| C-C | C[CH]C (isopropyl radical) + [CH2]C(N)CCN | 87.0 |
| C-C | [CH3] (methyl radical) + C[CH]CC(N)CCN | 87.3 |
| C-H | CC(C)C[C](N)CCN + [H] (hydrogen atom) | 91.3 |
| C-H | CC(C)CC(N)C[CH]N + [H] (hydrogen atom) | 92.2 |
| C-H | C[C](C)CC(N)CCN + [H] (hydrogen atom) | 96.3 |
| C-H | CC(C)[CH]C(N)CCN + [H] (hydrogen atom) | 99.1 |
| C-H | CC(C)CC(N)[CH]CN + [H] (hydrogen atom) | 99.3 |
| N-H | CC(C)CC(N)CC[NH] + [H] (hydrogen atom) | 100.4 |
| N-H | CC(C)CC([NH])CCN + [H] (hydrogen atom) | 100.6 |
| C-H | [CH2]C(C)CC(N)CCN + [H] (hydrogen atom) | 102.2 |

**CC(C)CC(N)CF**

| bond | radicals formed | bond dissociation enthalpy (kcal/mol) |
| --- | --- | --- |
| C-C | [CH2]C(C)C + N[CH]CF | 81.5 |
| C-C | CC(C)C[CH]N + [CH2]F | 85.6 |
| C-N | CC(C)C[CH]CF + [NH2] (amino radical) | 87.0 |
| C-C | C[CH]C (isopropyl radical) + [CH2]C(N)CF | 87.6 |
| C-C | [CH3] (methyl radical) + C[CH]CC(N)CF | 88.0 |
| C-H | CC(C)C[C](N)CF + [H] (hydrogen atom) | 90.9 |
| C-H | C[C](C)CC(N)CF + [H] (hydrogen atom) | 96.6 |
| C-H | CC(C)[CH]C(N)CF + [H] (hydrogen atom) | 99.8 |
| C-H | CC(C)CC(N)[CH]F + [H] (hydrogen atom) | 100.5 |
| N-H | CC(C)CC([NH])CF + [H] (hydrogen atom) | 101.1 |
| C-H | [CH2]C(C)CC(N)CF + [H] (hydrogen atom) | 101.9 |
| C-F | [CH2]C(N)CC(C)C + [F] (fluorine atom) | 114.2 |

**CC(C)CC(N)CN(C)C**

| bond | radicals formed | bond dissociation enthalpy (kcal/mol) |
| --- | --- | --- |
| C-C | CC(C)C[CH]N + [CH2]N(C)C | 75.4 |
| C-N | C[N]CC(N)CC(C)C + [CH3] (methyl radical) | 77.8 |
| C-N | [CH2]C(N)CC(C)C + C[N]C | 81.0 |
| C-C | [CH2]C(C)C + CN(C)C[CH]N | 81.3 |
| C-N | CC(C)C[CH]CN(C)C + [NH2] (amino radical) | 86.4 |
| C-C | C[CH]C (isopropyl radical) + [CH2]C(N)CN(C)C | 87.8 |
| C-C | [CH3] (methyl radical) + C[CH]CC(N)CN(C)C | 88.0 |
| C-H | CC(C)C[C](N)CN(C)C + [H] (hydrogen atom) | 89.4 |
| C-H | [CH2]N(C)CC(N)CC(C)C + [H] (hydrogen atom) | 93.7 |
| C-H | CC(C)CC(N)[CH]N(C)C + [H] (hydrogen atom) | 93.9 |
| C-H | C[C](C)CC(N)CN(C)C + [H] (hydrogen atom) | 96.7 |
| C-H | CC(C)[CH]C(N)CN(C)C + [H] (hydrogen atom) | 100.0 |
| N-H | CC(C)CC([NH])CN(C)C + [H] (hydrogen atom) | 101.2 |
| C-H | [CH2]C(C)CC(N)CN(C)C + [H] (hydrogen atom) | 101.6 |

**CC(C)CC(N)CS(C)(=O)=O**

| bond | radicals formed | bond dissociation enthalpy (kcal/mol) |
| --- | --- | --- |
| C-S | CC(C)CC(N)C[S](=O)=O + [CH3] (methyl radical) | 71.9 |
| C-S | [CH2]C(N)CC(C)C + C[S](=O)=O | 73.3 |
| C-C | [CH2]C(C)C + CS(=O)(=O)C[CH]N | 78.7 |
| C-N | CC(C)C[CH]CS(C)(=O)=O + [NH2] (amino radical) | 84.4 |
| C-C | CC(C)C[CH]N + [CH2]S(C)(=O)=O | 86.4 |
| C-C | [CH3] (methyl radical) + C[CH]CC(N)CS(C)(=O)=O | 87.2 |
| C-H | CC(C)C[C](N)CS(C)(=O)=O + [H] (hydrogen atom) | 87.9 |
| C-C | C[CH]C (isopropyl radical) + [CH2]C(N)CS(C)(=O)=O | 88.5 |
| C-H | C[C](C)CC(N)CS(C)(=O)=O + [H] (hydrogen atom) | 96.4 |
| C-H | CC(C)CC(N)[CH]S(C)(=O)=O + [H] (hydrogen atom) | 99.6 |
| C-H | CC(C)[CH]C(N)CS(C)(=O)=O + [H] (hydrogen atom) | 99.8 |
| N-H | CC(C)CC([NH])CS(C)(=O)=O + [H] (hydrogen atom) | 101.1 |
| C-H | [CH2]C(C)CC(N)CS(C)(=O)=O + [H] (hydrogen atom) | 101.6 |
| C-H | [CH2]S(=O)(=O)CC(N)CC(C)C + [H] (hydrogen atom) | 104.3 |